Heats of reaction, computed (isolated molecules, 298.15 K, machine-learned potential, ±4 kJ/mol)

| reaction | type | reaction enthalpy (kJ/mol) | Gibbs energy of reaction (kJ/mol) | log10 K |
| --- | --- | --- | --- | --- |
| N#Cc1ccc2nc(C=O)[nH]c2c1 + nitric acid (O[N+](=O)[O-]) ⇌ N#Cc1cc2[nH]c(C=O)nc2cc1[N+](=O)[O-] + water (O) | nitration of the aromatic ring with nitric acid | -95.4 | -89.4 | 15.7 |
| N#Cc1ccc2nc(C=O)[nH]c2c1 + methane (C) ⇌ hydrogen cyanide (C#N) + Cc1ccc2nc(C=O)[nH]c2c1 | exchange of groups with methane | 34.2 | 30.2 | -5.3 |
| N#Cc1ccc2nc(CO)[nH]c2c1 + chlorine (ClCl) ⇌ N#Cc1cc(Cl)c2nc(CO)[nH]c2c1 + hydrogen chloride (Cl) | chlorination of the aromatic ring | -114.5 | -112.4 | 19.7 |
| N#Cc1ccc2nc(CO)[nH]c2c1 + methane (C) ⇌ hydrogen cyanide (C#N) + Cc1ccc2nc(CO)[nH]c2c1 | exchange of groups with methane | 42.8 | 39.2 | -6.9 |
| N#Cc1ccc2nc(Cc3ccccc3)[nH]c2c1 + chlorine (ClCl) ⇌ N#Cc1cc(Cl)c2nc(Cc3ccccc3)[nH]c2c1 + hydrogen chloride (Cl) | chlorination of the aromatic ring | -114.6 | -112.0 | 19.6 |
| N#Cc1ccc2nc(Cc3ccccc3)[nH]c2c1 + chlorine (ClCl) ⇌ N#Cc1ccc2nc(C(Cl)c3ccccc3)[nH]c2c1 + hydrogen chloride (Cl) | chlorination of a saturated carbon | -108.3 | -105.1 | 18.4 |